Reaction thermochemistry (computed, gas phase, 298.15 K, ±4 kJ/mol)

| reaction | type | ΔH (kJ/mol) | Gibbs energy of reaction (kJ/mol) |
| --- | --- | --- | --- |
| COC(=O)COc1cccc(O)c1 + O[N+](=O)[O-] (nitric acid) = COC(=O)COc1cccc(O)c1[N+](=O)[O-] + O (water) | nitration of the aromatic ring with nitric acid | -113.0 | -104.3 |
| COC(=O)COc1cccc(O)c1 + ClCl (chlorine) = COC(=O)COc1cc(O)cc(Cl)c1 + Cl (hydrogen chloride) | chlorination of the aromatic ring | -121.7 | -119.3 |
| COC(=O)COc1cccc(O)c1 + O[N+](=O)[O-] (nitric acid) = COC(=O)COc1ccc([N+](=O)[O-])c(O)c1 + O (water) | nitration of the aromatic ring with nitric acid | -148.4 | -139.4 |
| COC(=O)COc1cccc(O)c1 + ClCl (chlorine) = COC(=O)COc1cc(O)ccc1Cl + Cl (hydrogen chloride) | chlorination of the aromatic ring | -112.7 | -110.3 |
| COC(=O)COc1cccc(O)c1 + O (water) = CO (methanol) + O=C(O)COc1cccc(O)c1 | hydrolysis of the C(=O)-O bond | 22.7 | 16.4 |
| COC(=O)COc1cccc(O)c1 + ClCl (chlorine) = O=C(COc1cccc(O)c1)OCCl + Cl (hydrogen chloride) | chlorination of a saturated carbon | -116.2 | -112.4 |
| COC(=O)COc1cccc(O)c1 + C (methane) = CCOc1cccc(O)c1 + COC=O (methyl formate) | exchange of groups with methane | 19.3 | 8.7 |
| COC(=O)COc1cccc(O)c1 + C (methane) = COC(C)=O (methyl acetate) + COc1cccc(O)c1 | exchange of groups with methane | 3.0 | -10.2 |
| COC(=O)COc1cccc(OC(C)=O)c1 + ClCl (chlorine) = CC(=O)Oc1cccc(OCC(=O)OCCl)c1 + Cl (hydrogen chloride) | chlorination of a saturated carbon | -116.3 | -111.8 |
| COC(=O)COc1cccc(OC(C)=O)c1 + C (methane) = CCOc1cccc(OC(C)=O)c1 + COC=O (methyl formate) | exchange of groups with methane | 18.2 | 6.4 |
| COC(=O)COc1cccc(OC(C)=O)c1 + ClCl (chlorine) = COC(=O)COc1cc(Cl)cc(OC(C)=O)c1 + Cl (hydrogen chloride) | chlorination of the aromatic ring | -126.4 | -123.3 |
| COC(=O)COc1cccc(OC(C)=O)c1 + ClCl (chlorine) = COC(=O)COc1cccc(OC(C)=O)c1Cl + Cl (hydrogen chloride) | chlorination of the aromatic ring | -111.7 | -109.0 |
| COC(=O)COc1cccc(OC(C)=O)c1 + O (water) = CC(=O)O (acetic acid) + COC(=O)COc1cccc(O)c1 | hydrolysis of the C(=O)-O bond | -10.8 | -17.0 |
| COC(=O)COc1cccc(OC(C)=O)c1 + C (methane) = CC (ethane) + COC(=O)COc1cccc(OC=O)c1 | exchange of groups with methane | 37.3 | 36.6 |
| COC(=O)COc1cccc(OC(C)=O)c1 + ClCl (chlorine) = COC(=O)C(Cl)Oc1cccc(OC(C)=O)c1 + Cl (hydrogen chloride) | chlorination of a saturated carbon | -114.1 | -112.7 |
| COC(=O)COc1cccc(OC(C)=O)c1 + O[N+](=O)[O-] (nitric acid) = COC(=O)COc1ccc([N+](=O)[O-])c(OC(C)=O)c1 + O (water) | nitration of the aromatic ring with nitric acid | -115.0 | -106.1 |
| COC(=O)COc1cccc(S(C)(=O)=O)c1 + O[N+](=O)[O-] (nitric acid) = COC(=O)COc1cc([N+](=O)[O-])cc(S(C)(=O)=O)c1 + O (water) | nitration of the aromatic ring with nitric acid | -115.2 | -108.3 |
| COC(=O)COc1cccc(S(C)(=O)=O)c1 + ClCl (chlorine) = COC(=O)COc1cccc(S(C)(=O)=O)c1Cl + Cl (hydrogen chloride) | chlorination of the aromatic ring | -94.3 | -90.4 |
| COC(=O)COc1cccc(S(C)(=O)=O)c1 + O[N+](=O)[O-] (nitric acid) = COC(=O)COc1cccc(S(C)(=O)=O)c1[N+](=O)[O-] + O (water) | nitration of the aromatic ring with nitric acid | -79.3 | -71.5 |
| COC(=O)COc1cccc(S(C)(=O)=O)c1 + ClCl (chlorine) = CS(=O)(=O)c1cccc(OCC(=O)OCCl)c1 + Cl (hydrogen chloride) | chlorination of a saturated carbon | -103.6 | -101.2 |
| COC(=O)COc1cccc(S(C)(=O)=O)c1 + O (water) = CO (methanol) + CS(=O)(=O)c1cccc(OCC(=O)O)c1 | hydrolysis of the C(=O)-O bond | 22.5 | 16.8 |
| COC(=O)COc1cccc(S(C)(=O)=O)c1 + C (methane) = CCOc1cccc(S(C)(=O)=O)c1 + COC=O (methyl formate) | exchange of groups with methane | 21.1 | 10.0 |
| COC(=O)COc1cccc(S(C)(=O)=O)c1 + ClCl (chlorine) = COC(=O)C(Cl)Oc1cccc(S(C)(=O)=O)c1 + Cl (hydrogen chloride) | chlorination of a saturated carbon | -107.7 | -105.8 |
| COC(=O)COc1cccc(S(C)(=O)=O)c1 + C (methane) = COC(C)=O (methyl acetate) + COc1cccc(S(C)(=O)=O)c1 | exchange of groups with methane | 5.2 | -8.7 |
| COC(=O)COc1cccc(S)c1 + C (methane) = COC(C)=O (methyl acetate) + COc1cccc(S)c1 | exchange of groups with methane | 3.3 | -10.2 |
| COC(=O)COc1cccc(S)c1 + O[N+](=O)[O-] (nitric acid) = COC(=O)COc1cc(S)cc([N+](=O)[O-])c1 + O (water) | nitration of the aromatic ring with nitric acid | -126.7 | -119.8 |
| COC(=O)COc1cccc(S)c1 + O (water) = CO (methanol) + O=C(O)COc1cccc(S)c1 | hydrolysis of the C(=O)-O bond | 23.0 | 18.1 |
| COC(=O)COc1cccc(S)c1 + ClCl (chlorine) = COC(=O)C(Cl)Oc1cccc(S)c1 + Cl (hydrogen chloride) | chlorination of a saturated carbon | -113.7 | -112.1 |
| COC(=O)COc1cccc(S)c1 + O[N+](=O)[O-] (nitric acid) = COC(=O)COc1ccc([N+](=O)[O-])c(S)c1 + O (water) | nitration of the aromatic ring with nitric acid | -117.7 | -108.0 |
| COC(=O)COc1cccc(S)c1 + ClCl (chlorine) = COC(=O)COc1cc(S)ccc1Cl + Cl (hydrogen chloride) | chlorination of the aromatic ring | -113.4 | -111.1 |
| COC(=O)COc1cccc(S)c1 + ClCl (chlorine) = O=C(COc1cccc(S)c1)OCCl + Cl (hydrogen chloride) | chlorination of a saturated carbon | -117.2 | -111.8 |
| COC(=O)COc1cccc(S)c1 + C (methane) = CCOc1cccc(S)c1 + COC=O (methyl formate) | exchange of groups with methane | 19.3 | 8.5 |